# Computed geometry (isolated molecules, Å, at the energy minimum)

36
C12H16N2O5S
C -0.062 0.535 -0.360
H 0.143 -2.481 3.591
H -1.676 0.002 0.794
O 1.040 2.851 -1.672
O -1.009 -0.988 2.724
H -2.870 2.519 -2.825
H 2.069 1.133 -2.164
C 1.361 1.048 -0.122
O 1.127 -0.549 2.149
H -0.791 3.129 -2.413
C 0.691 -2.132 -0.679
S -0.086 -0.879 -1.607
C 2.173 -3.480 0.291
H -1.359 -1.995 4.427
C 1.921 1.797 -1.306
H -2.593 3.644 -1.489
C 0.052 -2.996 0.156
H -4.010 2.572 -1.477
H 2.898 -1.988 -1.117
C -2.238 1.561 -0.998
C 2.088 -2.460 -0.591
H -0.984 -3.124 0.412
H 0.089 -0.953 4.487
H 2.871 2.257 -1.048
O -2.884 0.715 -0.398
C -0.169 2.308 -2.086
H 1.998 0.210 0.143
O 0.938 -3.822 0.757
N -0.858 1.592 -1.005
H 2.993 -4.053 0.682
C -2.964 2.654 -1.748
N -0.678 0.155 0.874
H 1.322 1.716 0.738
H 0.003 1.616 -2.920
C -0.056 -0.469 1.918
C -0.489 -1.645 3.882
SMILES: COC(=O)N[C@]1(Sc2ccoc2)CCOCN1C(C)=O

20
C6H11NO2
C 0.785 1.861 -0.841
H 0.766 -1.469 0.168
H -2.095 -0.747 2.546
H 1.588 2.458 -1.282
H 0.451 2.373 0.059
H -0.005 1.512 -2.560
C 1.327 0.498 -0.455
C -1.778 -2.257 1.149
H -2.529 -2.902 1.579
H -0.410 -0.681 -0.879
C 0.268 -0.521 -0.039
H 0.166 0.177 1.993
H -1.251 -2.626 0.281
C -0.522 -0.065 1.176
O 1.985 0.350 -2.626
N 2.107 -0.168 -1.540
C -1.527 -1.059 1.677
H -1.048 0.864 0.942
O -0.332 1.797 -1.705
H 2.053 0.606 0.357
SMILES: C=CCC[C@H](CO)N=O

29
C14H12N2S
H 0.011 -4.201 1.001
H -0.412 1.418 -4.305
C -0.850 2.296 2.378
H 0.495 -2.639 1.669
C -0.732 0.143 1.307
H 1.648 -3.611 0.740
C 0.213 0.302 -2.499
C -1.130 -0.614 -4.139
C 0.012 -0.957 -1.986
C 0.600 -3.309 0.812
H 2.166 1.845 0.910
H -1.711 -0.742 -5.037
C -1.444 1.078 2.045
C 1.373 -0.621 0.121
C -1.578 3.267 3.141
H 0.908 3.518 2.221
N 0.153 -2.715 -0.436
C -0.444 0.500 -3.740
H 2.091 -0.107 -0.519
H 0.796 1.062 -2.001
H -1.204 -0.793 1.038
H -2.456 0.873 2.360
N -2.162 4.052 3.761
C 0.575 0.404 0.895
C 0.455 2.571 1.966
C 1.155 1.628 1.230
S -0.988 -1.900 -3.021
C 0.507 -1.523 -0.730
H 1.953 -1.226 0.817
SMILES: C/N=C(\Cc1ccc(C#N)cc1)c1cccs1

22
C7H13NO
C -0.124 -0.829 1.149
H -2.069 0.086 1.344
H -0.210 0.296 -2.128
C -0.578 1.615 1.061
C 0.066 0.387 -1.067
C -1.035 0.284 1.646
O 1.479 0.567 -0.992
H -0.394 -1.789 1.591
C -0.135 -0.959 -0.375
H 1.591 -2.246 -0.052
H 0.898 -0.608 1.468
H -1.063 -1.429 -0.705
H 1.907 -0.674 -2.421
H -1.022 0.319 2.736
H 0.877 -2.441 -1.658
C 1.105 -1.721 -0.873
C -0.647 1.578 -0.460
H -0.236 2.488 -0.897
H 0.448 1.812 1.378
H -1.694 1.520 -0.769
H -1.195 2.435 1.433
N 2.029 -0.691 -1.410
SMILES: C1CC[C@H]2ONC[C@H]2C1

22
C7H13NO
H 0.700 0.788 -1.729
C -0.590 -0.949 -1.617
H -2.478 0.387 1.003
H -0.745 -0.988 -2.696
H 2.908 0.186 0.934
H -2.699 -0.894 -1.154
C 0.718 -0.216 -1.296
H -0.503 -1.984 -1.273
O -0.020 0.831 2.149
H 1.566 -0.743 -1.735
C -0.344 0.621 0.785
H -1.555 -1.116 1.057
C -1.806 -0.303 -0.945
C -1.628 -0.141 0.570
H 0.850 -1.123 0.642
H -1.973 0.684 -1.385
H 2.094 1.640 0.329
C 0.845 -0.115 0.211
H 1.686 0.169 2.792
N 1.447 0.973 2.219
C 1.950 0.696 0.858
H -0.424 1.596 0.280
SMILES: C1CC[C@H]2ONC[C@@H]2C1

22
C7H13BrO
H -1.836 0.433 2.089
C 0.314 1.194 -2.581
O 1.416 1.948 -3.026
H -0.462 1.916 -2.321
C 0.136 -0.441 1.578
C -0.626 -0.354 -0.835
H -1.361 0.424 -0.605
H 0.251 -2.045 0.168
H 0.496 -0.757 3.750
H 1.148 -0.073 1.463
H -0.074 0.542 -3.370
H -0.923 -1.678 3.078
C -0.246 -0.843 2.972
C -0.412 -1.212 0.408
Br 2.017 -0.926 -1.810
H 2.128 1.330 -3.219
H -1.040 -0.963 -1.642
H 1.063 0.988 -0.583
H -0.426 1.367 2.762
H -1.374 -1.646 0.692
C -0.794 0.428 2.378
C 0.605 0.366 -1.347
SMILES: OC[C@H](Br)CCC1CC1